Bond strengths, calculated (isolated molecules, 298.15 K, some bonds left out, from a machine-learned potential, ±0.5 kcal/mol)

**c1ncc2n[nH]nc2n1**

bond,radicals formed,bond dissociation enthalpy (kcal/mol)
C-H,[c]1ncnc2n[nH]nc12 + [H],105.9
N-H,c1ncc2c(n1)=N[N]N=2 + [H],107.5
C-H,[c]1ncc2n[nH]nc2n1 + [H],109.6

**c1ncc2nc(CCCC34CCCC3OCC4)ncc2n1**

bond,radicals formed,bond dissociation enthalpy (kcal/mol)
C-H,[CH](CCC12CCCC1OCC2)c1ncc2ncncc2n1 + [H],87.9
C-C,[CH2]Cc1ncc2ncncc2n1 + [CH2]C12CCCC1OCC2,89.9
C-C,[CH2]CCc1ncc2ncncc2n1 + C1C[C]2CCOC2C1,91.0
C-H,[CH]1CC2(CCCc3ncc4ncncc4n3)CCCC2O1 + [H],95.2
C-H,c1ncc2nc(CCCC34CCC[C]3OCC4)ncc2n1 + [H],96.6
C-H,[CH]1CCC2OCCC12CCCc1ncc2ncncc2n1 + [H],98.8
C-H,[CH](CCc1ncc2ncncc2n1)C12CCCC1OCC2 + [H],98.8
C-H,[CH](Cc1ncc2ncncc2n1)CC12CCCC1OCC2 + [H],99.1
C-H,[CH]1COC2CCCC12CCCc1ncc2ncncc2n1 + [H],100.0
C-H,[CH]1CCC2(CCCc3ncc4ncncc4n3)CCOC12 + [H],100.0
C-H,[CH]1CC2OCCC2(CCCc2ncc3ncncc3n2)C1 + [H],100.4
C-C,[c]1ncc2ncncc2n1 + [CH2]CCC12CCCC1OCC2,104.2
C-H,[c]1nc(CCCC23CCCC2OCC3)nc2cncnc12 + [H],106.5
C-H,[c]1ncnc2cnc(CCCC34CCCC3OCC4)nc12 + [H],107.0
C-H,[c]1ncc2nc(CCCC34CCCC3OCC4)ncc2n1 + [H],109.8

**c1ncc2ncc3cn[nH]c3c2n1**

bond,radicals formed,bond dissociation enthalpy (kcal/mol)
C-H,[c]1nc2cncnc2c2[nH]ncc12 + [H],106.6
C-H,[c]1ncnc2c1ncc1cn[nH]c12 + [H],107.7
C-H,[c]1ncc2ncc3cn[nH]c3c2n1 + [H],109.6
N-H,C1=N[N]c2c1cnc1cncnc21 + [H],110.0
C-H,[c]1n[nH]c2c1cnc1cncnc12 + [H],118.0

**c1ncc2ncsc2n1**

bond,radicals formed,bond dissociation enthalpy (kcal/mol)
C-H,[c]1ncnc2scnc12 + [H],107.2
C-H,[c]1ncc2ncsc2n1 + [H],110.0
C-H,[c]1nc2cncnc2s1 + [H],110.2

**c1ncc2nnoc2n1**

bond,radicals formed,bond dissociation enthalpy (kcal/mol)
C-H,[c]1ncnc2onnc12 + [H],108.0
C-H,[c]1ncc2nnoc2n1 + [H],110.2

**c1ncc2nnsc2n1**

bond,radicals formed,bond dissociation enthalpy (kcal/mol)
C-H,[c]1ncnc2snnc12 + [H],107.3
C-H,[c]1ncc2nnsc2n1 + [H],110.2

**c1ncc2nocc2n1**

bond,radicals formed,bond dissociation enthalpy (kcal/mol)
C-H,[c]1ncnc2conc12 + [H],105.7
C-H,[c]1ncc2nocc2n1 + [H],109.9
C-H,[c]1onc2cncnc12 + [H],120.1

**c1ncc2nonc2n1**

bond,radicals formed,bond dissociation enthalpy (kcal/mol)
C-H,[c]1ncnc2nonc12 + [H],106.3
C-H,[c]1ncc2nonc2n1 + [H],110.2